**Computed geometry (gas phase, Å, at the energy minimum)**

C#Cc1c[nH]c(CO)n1, C6H6N2O

15
C6H6N2O
C 1.460 -3.645 -0.436
C 0.944 -2.556 -0.376
C 0.330 -1.275 -0.319
C -0.471 -0.697 -1.271
N -0.809 0.529 -0.763
C -0.207 0.648 0.451
C -0.397 1.855 1.307
O -0.529 3.035 0.526
N 0.493 -0.417 0.755
H 1.917 -4.601 -0.482
H -0.802 -1.045 -2.232
H -1.364 1.241 -1.202
H -1.324 1.774 1.872
H 0.428 1.911 2.015
H 0.330 3.242 0.153

Rotational constants (GHz): 6.076, 0.876, 0.784

C#Cc1c[nH]c(F)n1, C5H3FN2

11
C5H3FN2
C 1.581 -0.567 2.535
C 1.003 -0.338 1.501
C 0.312 -0.070 0.290
C -1.041 -0.002 0.105
N -1.212 0.284 -1.234
C 0.033 0.368 -1.752
F 0.184 0.637 -3.029
N 0.984 0.169 -0.908
H 2.095 -0.764 3.442
H -1.864 -0.127 0.782
H -2.073 0.409 -1.733

Rotational constants (GHz): 6.858, 1.327, 1.112